# Conformers of C#C[C@@H]1CCC[C@H](N(C)[C@@]2([N+](=O)[O-])CCCCN2)C1, calculated (gas phase, atoms numbered as in the SMILES, hydrogens last, ±0.1 kcal/mol)

conformer: shape | relative energy (kcal/mol)
1: C6-C7-N8-C9 -63°; C7-N8-C10-N11 -151°; N8-C10-N11-O12 -103° | 0.00
2: C6-C7-N8-C9 -84°; C7-N8-C10-N11 -66°; N8-C10-N11-O12 97° | 0.31
3: C6-C7-N8-C9 -84°; C7-N8-C10-N11 58°; N8-C10-N11-O12 -97° | 0.35
4: C6-C7-N8-C9 -43°; C7-N8-C10-N11 178°; N8-C10-N11-O12 103° | 0.56
5: C6-C7-N8-C9 -20°; C7-N8-C10-N11 171°; N8-C10-N11-O12 107°; C2 on C3 axial; N8 on C7 axial; N8 on C10 equatorial; N11 on C10 axial | 0.87